# Conformers, calculated (isolated molecules, atoms numbered as in the SMILES, hydrogens last, ±0.004 eV)

## COC(=O)/C=C\C=C/C=O

| conformer | shape | relative energy (eV) |
| --- | --- | --- |
| 1 | C1-O2-C3-O4 0°; O2-C3-C5-C6 -180°; C5-C6-C7-C8 -180°; C7-C8-C9-O10 180° | 0.000 |
| 2 | C1-O2-C3-O4 0°; O2-C3-C5-C6 6°; C5-C6-C7-C8 178°; C7-C8-C9-O10 -179° | 0.079 |
| 3 | C1-O2-C3-O4 0°; O2-C3-C5-C6 168°; C5-C6-C7-C8 57°; C7-C8-C9-O10 -178° | 0.190 |
| 4 | C1-O2-C3-O4 3°; O2-C3-C5-C6 10°; C5-C6-C7-C8 52°; C7-C8-C9-O10 -169° | 0.212 |

18
COC(=O)/C=C\C=C/C=O conformer 1, 0.000 eV
C 2.693 0.707 -2.668
O 2.345 -0.073 -1.519
C 1.132 0.202 -1.010
O 0.394 1.035 -1.479
C 0.880 -0.656 0.168
C -0.236 -0.649 0.920
C -1.401 0.194 0.715
C -2.507 0.183 1.489
C -2.727 -0.670 2.662
O -3.747 -0.624 3.317
H 3.683 0.375 -2.956
H 1.979 0.535 -3.470
H 2.697 1.765 -2.417
H 1.683 -1.333 0.420
H -0.254 -1.343 1.750
H -1.357 0.873 -0.123
H -3.328 0.850 1.259
H -1.927 -1.372 2.943

18
COC(=O)/C=C\C=C/C=O conformer 2, 0.079 eV
C -1.334 2.742 -1.127
O -0.894 1.477 -0.613
C -1.788 0.867 0.180
O -2.871 1.337 0.435
C -1.357 -0.438 0.728
C -0.168 -1.066 0.643
C 1.032 -0.615 -0.039
C 2.206 -1.281 -0.055
C 2.481 -2.562 0.607
O 3.569 -3.097 0.554
H -0.517 3.106 -1.738
H -2.234 2.613 -1.721
H -1.542 3.427 -0.309
H -2.150 -0.910 1.290
H -0.113 -2.017 1.156
H 0.969 0.323 -0.567
H 3.049 -0.866 -0.590
H 1.662 -3.039 1.166

18
COC(=O)/C=C\C=C/C=O conformer 3, 0.190 eV
C -2.335 -2.186 -0.489
O -2.151 -0.766 -0.535
C -0.944 -0.352 -0.114
O -0.083 -1.103 0.273
C -0.867 1.123 -0.204
C 0.088 1.898 0.332
C 1.280 1.529 1.107
C 2.277 0.710 0.744
C 2.359 0.031 -0.558
O 3.255 -0.734 -0.837
H -3.339 -2.360 -0.856
H -1.601 -2.680 -1.120
H -2.228 -2.547 0.531
H -1.705 1.595 -0.696
H -0.070 2.968 0.248
H 1.370 2.046 2.056
H 3.115 0.546 1.409
H 1.579 0.281 -1.292

18
COC(=O)/C=C\C=C/C=O conformer 4, 0.212 eV
C -1.215 -1.973 -0.887
O -0.659 -0.968 -0.028
C -1.523 -0.017 0.344
O -2.690 -0.014 0.033
C -0.938 1.049 1.190
C 0.346 1.306 1.487
C 1.587 0.641 1.075
C 1.994 0.351 -0.170
C 1.220 0.651 -1.382
O 1.513 0.207 -2.472
H -0.396 -2.647 -1.108
H -2.024 -2.494 -0.382
H -1.593 -1.518 -1.798
H -1.700 1.687 1.614
H 0.505 2.122 2.185
H 2.268 0.426 1.891
H 2.948 -0.132 -0.331
H 0.357 1.324 -1.262

## COC(=O)/C=C\C=C\C=O

| conformer | shape | relative energy (eV) |
| --- | --- | --- |
| 1 | C1-O2-C3-O4 0°; O2-C3-C5-C6 -180°; C5-C6-C7-C8 -180°; C7-C8-C9-O10 180° | 0.000 |
| 2 | C1-O2-C3-O4 0°; O2-C3-C5-C6 -3°; C5-C6-C7-C8 -179°; C7-C8-C9-O10 -180° | 0.079 |
| 3 | C1-O2-C3-O4 0°; O2-C3-C5-C6 179°; C5-C6-C7-C8 180°; C7-C8-C9-O10 -1° | 0.123 |
| 4 | C1-O2-C3-O4 0°; O2-C3-C5-C6 1°; C5-C6-C7-C8 179°; C7-C8-C9-O10 -2° | 0.163 |
| 5 | C1-O2-C3-O4 0°; O2-C3-C5-C6 171°; C5-C6-C7-C8 19°; C7-C8-C9-O10 -179° | 0.262 |

18
COC(=O)/C=C\C=C\C=O conformer 1, 0.000 eV
C 2.498 -2.819 0.171
O 1.147 -2.578 -0.235
C 0.735 -1.310 -0.065
O 1.441 -0.443 0.393
C -0.666 -1.172 -0.515
C -1.379 -0.032 -0.483
C -0.930 1.263 -0.013
C -1.736 2.340 -0.027
C -1.254 3.637 0.456
O -1.928 4.644 0.468
H 2.675 -3.871 -0.020
H 3.181 -2.202 -0.406
H 2.620 -2.592 1.227
H -1.120 -2.076 -0.894
H -2.400 -0.075 -0.846
H 0.084 1.347 0.355
H -2.757 2.294 -0.387
H -0.211 3.646 0.820

18
COC(=O)/C=C\C=C\C=O conformer 2, 0.079 eV
C -1.880 -2.236 -0.700
O -1.224 -1.007 -0.362
C -2.061 -0.011 -0.029
O -3.262 -0.134 -0.022
C -1.404 1.263 0.333
C -0.093 1.554 0.436
C 1.048 0.690 0.209
C 2.310 1.124 0.374
C 3.442 0.222 0.141
O 4.601 0.546 0.276
H -1.086 -2.921 -0.974
H -2.435 -2.612 0.155
H -2.563 -2.084 -1.530
H -2.126 2.037 0.549
H 0.152 2.567 0.733
H 0.871 -0.331 -0.099
H 2.539 2.136 0.684
H 3.171 -0.801 -0.175

18
COC(=O)/C=C\C=C\C=O conformer 3, 0.123 eV
C -1.533 0.716 3.388
O -1.550 1.215 2.046
C -0.778 0.525 1.188
O -0.125 -0.436 1.513
C -0.871 1.125 -0.159
C -0.207 0.693 -1.248
C 0.715 -0.421 -1.325
C 1.312 -0.746 -2.486
C 2.257 -1.876 -2.586
O 2.573 -2.580 -1.654
H -0.525 0.753 3.792
H -1.887 -0.311 3.411
H -2.196 1.365 3.946
H -1.529 1.977 -0.240
H -0.374 1.234 -2.173
H 0.924 -0.995 -0.434
H 1.114 -0.182 -3.391
H 2.680 -2.057 -3.588

18
COC(=O)/C=C\C=C\C=O conformer 4, 0.163 eV
C 0.096 -2.657 1.393
O 0.003 -1.282 0.998
C -0.341 -0.446 1.988
O -0.552 -0.811 3.120
C -0.449 0.975 1.593
C -0.278 1.545 0.384
C 0.066 0.911 -0.871
C 0.174 1.618 -2.011
C 0.515 0.963 -3.289
O 0.748 -0.221 -3.403
H -0.861 -3.003 1.773
H 0.851 -2.776 2.165
H 0.373 -3.196 0.495
H -0.713 1.603 2.431
H -0.422 2.619 0.336
H 0.239 -0.154 -0.902
H 0.004 2.688 -2.027
H 0.548 1.622 -4.172

## Cl/C=C/OCBr

| conformer | shape | relative energy (eV) |
| --- | --- | --- |
| 1 | C2-C3-O4-C5 -6°; C3-O4-C5-Br6 76° | 0.000 |
| 2 | C2-C3-O4-C5 171°; C3-O4-C5-Br6 72° | 0.035 |
| 3 | C2-C3-O4-C5 0°; C3-O4-C5-Br6 179° | 0.134 |
| 4 | C2-C3-O4-C5 -145°; C3-O4-C5-Br6 -167° | 0.204 |

10
Cl/C=C/OCBr conformer 1, 0.000 eV
Cl -1.238 -1.021 -2.637
C -0.697 -0.460 -1.100
C 0.579 -0.121 -0.931
O 1.148 0.351 0.215
C 0.319 0.611 1.287
Br -0.268 -1.011 2.220
H -1.454 -0.445 -0.335
H 1.306 -0.200 -1.724
H 0.893 1.167 2.015
H -0.590 1.129 0.991

10
Cl/C=C/OCBr conformer 2, 0.035 eV
Cl 1.863 -0.176 2.743
C 1.588 -0.245 1.047
C 0.378 -0.031 0.545
O 0.189 -0.076 -0.810
C -1.130 -0.029 -1.214
Br -1.927 1.751 -0.982
H 2.450 -0.465 0.439
H -0.484 0.204 1.154
H -1.768 -0.700 -0.646
H -1.159 -0.231 -2.276

10
Cl/C=C/OCBr conformer 3, 0.134 eV
Cl -1.894 1.379 2.098
C -0.851 0.785 0.860
C -0.465 -0.492 0.872
O 0.351 -1.095 -0.030
C 0.821 -0.263 -1.054
Br 1.966 -1.312 -2.182
H -0.566 1.517 0.125
H -0.785 -1.181 1.638
H 1.419 0.555 -0.655
H 0.005 0.106 -1.672

10
Cl/C=C/OCBr conformer 4, 0.204 eV
Cl 2.486 -0.315 2.232
C 0.961 -0.636 1.504
C 0.465 0.168 0.570
O -0.792 -0.049 0.077
C -0.891 0.259 -1.288
Br -2.753 0.300 -1.759
H 0.436 -1.502 1.873
H 0.998 1.035 0.197
H -0.425 -0.506 -1.903
H -0.483 1.245 -1.504

## Cl/C=C\OCBr

| conformer | shape | relative energy (eV) |
| --- | --- | --- |
| 1 | C2-C3-O4-C5 178°; C3-O4-C5-Br6 71° | 0.000 |
| 2 | C2-C3-O4-C5 18°; C3-O4-C5-Br6 70° | 0.115 |
| 3 | C2-C3-O4-C5 -169°; C3-O4-C5-Br6 -167° | 0.186 |
| 4 | C2-C3-O4-C5 1°; C3-O4-C5-Br6 179° | 0.220 |

10
Cl/C=C\OCBr conformer 1, 0.000 eV
Cl 1.909 1.771 1.495
C 1.382 1.364 -0.085
C 0.415 0.482 -0.319
O -0.230 -0.164 0.690
C -1.242 -1.015 0.289
Br -0.562 -2.635 -0.584
H 1.884 1.864 -0.895
H 0.117 0.239 -1.330
H -1.909 -0.559 -0.437
H -1.764 -1.348 1.175

10
Cl/C=C\OCBr conformer 2, 0.115 eV
Cl 2.014 -0.294 -0.911
C 0.826 -1.319 -0.202
C -0.272 -0.982 0.475
O -0.816 0.212 0.820
C -0.454 1.384 0.167
Br -1.112 1.436 -1.671
H 1.029 -2.369 -0.334
H -0.874 -1.789 0.867
H 0.615 1.532 0.103
H -0.956 2.189 0.686

10
Cl/C=C\OCBr conformer 3, 0.186 eV
Cl -1.252 -2.649 0.526
C 0.281 -1.881 0.514
C 0.436 -0.585 0.254
O -0.616 0.236 0.004
C -0.236 1.493 -0.489
Br -1.765 2.652 -0.407
H 1.126 -2.506 0.744
H 1.424 -0.142 0.261
H 0.063 1.437 -1.533
H 0.540 1.945 0.125

10
Cl/C=C\OCBr conformer 4, 0.220 eV
Cl 1.897 0.966 0.737
C 0.336 0.702 1.425
C -0.728 0.116 0.873
O -0.953 -0.444 -0.337
C 0.094 -0.494 -1.274
Br -0.602 -1.380 -2.835
H 0.242 1.071 2.432
H -1.621 0.053 1.478
H 0.407 0.497 -1.583
H 0.928 -1.087 -0.915